**Computed geometry (isolated molecules, Å, at the energy minimum)**

22
C7H11ClN2S
H 2.139 -0.209 -1.380
H -1.252 -1.508 1.694
Cl -2.272 0.706 -4.468
H -1.980 -0.117 0.866
N 0.062 0.117 1.300
H 0.326 -1.418 -0.138
C -1.258 -0.410 1.625
C -0.853 -0.107 -2.253
H -1.581 -0.004 2.581
S -0.871 1.986 -0.869
C 0.999 -0.281 2.340
C -1.552 0.931 -2.921
H -0.712 -1.101 -2.645
C 0.471 -0.329 -0.032
H 2.609 -0.607 0.272
H 1.159 -1.370 2.363
N -1.648 2.089 -2.324
C -0.394 0.354 -1.051
H 2.126 1.050 -0.141
H 1.957 0.211 2.208
C 1.933 -0.005 -0.331
H 0.594 0.022 3.303
SMILES: C[C@H](c1cc(Cl)ns1)N(C)C

46
C17H26FNO
C 2.474 -0.231 -1.440
C -1.239 -1.363 -4.352
F -0.388 2.423 -0.645
H 3.034 0.682 -1.244
O -0.613 0.689 5.349
H 1.483 -2.442 -2.522
H 2.901 -1.025 -0.824
H 0.536 -1.977 -0.412
C 1.344 -0.001 1.392
C 0.180 -1.335 -1.226
H -0.164 -3.008 -2.534
H 2.621 -0.501 -2.484
H -2.521 -2.343 -2.917
H 1.313 2.292 4.731
C -2.096 -0.416 -2.096
H -3.061 -0.112 -1.683
H -1.416 -0.514 -0.055
H 0.340 3.547 3.976
H 0.478 -0.265 -3.657
H -0.890 2.686 5.829
C 0.008 2.387 1.666
C 0.415 2.470 4.137
C 1.205 0.557 2.662
H 1.872 -0.943 1.297
C -1.311 -1.097 -0.972
H 2.106 -0.991 3.583
C 0.447 -2.101 -2.531
H -1.700 2.143 4.343
N 1.787 -0.057 3.781
C 0.153 1.795 0.426
C 0.538 1.786 2.803
H -3.275 -1.037 -3.792
C 0.829 0.599 0.243
H -1.364 -2.269 -4.949
H -1.604 0.507 -2.411
H -1.378 -0.526 -5.039
H 0.592 0.691 -1.843
C -2.348 -1.332 -3.296
H -1.420 0.375 5.757
H -1.784 -2.064 -0.775
H -0.508 3.336 1.735
H 0.861 -1.673 -4.600
C 0.991 -0.025 -1.124
C -0.795 2.045 4.948
H 1.171 -0.057 4.582
C 0.195 -1.307 -3.816
SMILES: C[C@H](c1cc(N)c(CCO)cc1F)C1CCCCCC1